# Calculated geometry (isolated molecules, Å, at the energy minimum)

## NC[C@@H](CO)OP(=O)(O)O, C3H10NO5P

Rotational constants (GHz): 1.674, 0.866, 0.699

20
NC[C@@H](CO)OP(=O)(O)O
H 1.3804 -2.1944 -1.5327
O 0.0005 -0.8596 2.4836
H -2.5070 -0.3000 2.8526
C 0.9469 -0.2239 -1.1755
H 1.8884 0.1993 -1.5377
O -0.8674 0.2456 0.3682
H 1.8050 -1.7057 -0.0417
H 1.2970 2.4727 -0.7826
C 0.4522 0.6492 -0.0364
C 0.3296 2.1024 -0.4467
O -2.5124 -0.6766 1.9691
H 0.0202 2.6843 0.4244
N 1.0856 -1.6242 -0.7511
H -1.4214 1.9405 -1.2321
O -0.5686 2.2747 -1.5227
H 1.1190 0.5694 0.8265
H -0.4285 -2.2524 0.0233
P -1.0402 -0.9032 1.4607
H 0.2254 -0.1795 -1.9884
O -1.2045 -2.2187 0.6392

## CC(C)(C)C(C)(C)C[N+](=O)[O-], C8H17NO2

Rotational constants (GHz): 1.859, 0.725, 0.694

28
CC(C)(C)C(C)(C)C[N+](=O)[O-]
H -0.4604 -2.0256 1.3244
O 3.0384 -0.9373 -1.6490
H -1.3137 -2.0992 -0.2218
C 0.5464 0.1376 -0.0942
N 1.9422 -0.5789 -2.0570
H 0.9364 -1.8886 -0.8112
H -2.1712 -1.6278 1.2345
C 1.6003 -0.0890 0.9934
C -1.0710 0.6696 1.8060
H 1.7844 1.7190 -0.9068
H 1.4542 -1.0353 1.5138
H -0.0834 -0.9119 -1.9104
C -1.2194 -1.5415 0.7101
C 0.7510 -0.8992 -1.2176
H -0.7843 1.7187 1.7401
H -1.9130 1.5811 -0.5610
H 0.1531 1.7170 -1.5599
C -1.9628 0.4956 -0.4936
H -0.4836 0.2026 2.5948
H -2.1183 0.6324 2.1074
H -2.9556 0.2324 -0.1275
H 2.5964 -0.1022 0.5557
C -0.9080 -0.0595 0.4689
H -1.8687 0.0905 -1.5013
H 1.5678 0.7136 1.7277
H 0.4547 2.2946 0.0841
O 1.7512 0.0422 -3.0923
C 0.7369 1.5492 -0.6574

## C#CCC(=O)/C(=C/C=C)C(=O)OC, C10H10O3

Rotational constants (GHz): 1.008, 0.643, 0.489

23
C#CCC(=O)/C(=C/C=C)C(=O)OC
C -0.6353 0.3440 0.1282
C -0.6903 2.4013 -1.3083
C 0.3600 -3.0666 -0.8277
H -2.5281 3.3780 -1.6755
C -1.4594 3.3604 -1.8436
C -0.2289 -2.6089 0.1186
H 0.3733 2.3784 -1.4914
H 2.9572 -1.3246 0.3669
H -1.0369 4.1403 -2.4592
H 3.0115 -0.9420 2.1119
O -2.5843 -0.2914 1.3023
H -1.8213 -2.6046 1.5025
C 0.8374 0.1721 0.0237
H 3.3044 0.3333 0.8954
C 2.7529 -0.5735 1.1260
C -1.4757 -0.6040 0.9263
H -2.3441 1.4167 -0.3213
O 1.5147 0.4478 -0.9344
O 1.3469 -0.3034 1.1727
C -1.2728 1.3647 -0.4842
H 0.8740 -3.4743 -1.6624
H -0.3011 -1.9378 2.1019
C -0.9543 -2.0061 1.2316

## COc1ccc(C(=N)CN)cc1, C9H12N2O

Rotational constants (GHz): 2.901, 0.421, 0.377

24
COc1ccc(C(=N)CN)cc1
N -1.8172 3.2589 2.3367
C 0.5618 -0.0610 0.6032
H -0.5538 -1.4562 -2.8079
C 0.7401 -1.7222 -1.1280
H -1.2357 4.0324 2.0386
H 3.1126 -2.9483 -0.8355
H 1.8972 -1.7301 0.6924
C -1.2151 2.0236 1.8802
H -0.2582 1.8942 2.3891
C -0.4000 0.6374 -0.1209
N -1.3592 2.8729 -0.3619
H -1.8339 1.1813 2.1977
C -0.2408 -1.0458 -1.8587
H -1.1450 2.6721 -1.3376
O 1.2296 -2.8485 -1.7022
H -1.5687 0.6172 -1.9278
C 2.2206 -3.5589 -0.9834
H -2.6871 3.3973 1.8374
H 0.8924 0.3076 1.5637
C -0.7962 0.1154 -1.3600
H 2.4684 -4.4217 -1.5915
H 1.8425 -3.8917 -0.0156
C -0.9966 1.9016 0.3837
C 1.1425 -1.2275 0.1083

## COC(=O)C/N=C/SC, C5H9NO2S

Rotational constants (GHz): 4.381, 0.516, 0.502

18
COC(=O)C/N=C/SC
O -0.3650 1.5584 0.5214
H -1.3726 -1.1295 -0.8895
H 0.5693 -1.7588 1.8383
C -1.1320 0.7389 0.0945
C -2.7476 2.3958 -0.1908
O -2.3774 1.0183 -0.3219
H 3.1050 -0.2001 -0.6783
H -2.6828 2.7066 0.8487
H 2.8411 -1.8092 -1.3754
C 3.3388 -1.2562 -0.5849
H 4.4130 -1.4142 -0.6291
H -3.7687 2.4579 -0.5480
N 0.5523 -1.0070 -0.1055
S 2.8049 -1.8567 1.0218
H -1.3306 -1.2114 0.8743
C 1.1078 -1.5046 0.9203
H -2.0906 3.0198 -0.7902
C -0.8650 -0.7481 -0.0058

## NN[C@@]12C[C@@H](F)CC[C@@]13COCC[C@@H]3N2, C10H18FN3O

Rotational constants (GHz): 0.879, 0.513, 0.395

33
NN[C@@]12C[C@@H](F)CC[C@@]13COCC[C@@H]3N2
N -0.9747 0.9700 3.0259
H 0.3935 2.4070 -0.5954
C -1.9411 -1.8793 -0.1258
C 1.4028 0.1183 0.4125
C -1.8969 -0.7753 0.9036
C 2.6891 1.1068 -1.3013
H 1.5610 1.0811 0.9088
H 2.5608 -1.0560 -1.0074
O 1.4930 1.3725 -2.0336
C -0.5922 0.0064 0.8951
H -0.6347 1.7491 3.5703
H -1.4579 1.8086 1.2481
H -2.0674 -1.1795 1.9025
H -1.3095 -2.7165 0.1727
H 2.9211 1.9714 -0.6676
H -0.4907 1.7112 -1.9804
N 0.6151 -0.7556 1.3193
H -2.1647 -0.5332 -1.7677
H 0.3194 -0.6774 -2.3864
C -0.0585 -0.9371 -1.3991
N -0.7059 1.2579 1.6510
H 3.5520 -0.1981 0.1824
H -2.7178 -0.0890 0.6699
C -1.5188 -1.3679 -1.4791
H 0.8077 -0.6260 2.3073
C 2.6352 -0.1502 -0.4079
C 0.3025 1.5369 -1.2534
C 0.1528 0.2589 -0.4560
H -1.9682 0.8722 3.2045
H -1.6431 -2.1542 -2.2232
H 3.4647 1.0191 -2.0582
H 0.5230 -1.7898 -1.0467
F -3.2513 -2.3624 -0.1847